Calculated reaction energies (gas phase, 298.15 K, ±0.4 to 0.7 kcal/mol)

| reaction | ΔH (kcal/mol) | ΔG (kcal/mol) |
| --- | --- | --- |
| NC(=O)c1csc(S)n1 + C = Cc1csc(S)n1 + NC=O | 9.6 | 7.1 |
| NC(=O)c1csc(S)n1 + O = N + O=C(O)c1csc(S)n1 | 4.6 | 5.1 |
| OC(Cl)Cl = O=C(Cl)Cl + [H][H] | 12.4 | 4.2 |
| OC(Cl)Cl + O = OC(O)Cl + Cl | -4.4 | -3.9 |
| O=[N+]([O-])c1cccnn1 + ClCl = O=[N+]([O-])c1cc(Cl)cnn1 + Cl | -27.0 | -26.5 |
| O=[N+]([O-])c1cccnn1 + O[N+](=O)[O-] = O=[N+]([O-])c1cnnc([N+](=O)[O-])c1 + O | -22.6 | -21.3 |
| C=C(C)C(O)(O)COC + BrBr = COCC(O)(O)C(C)(Br)CBr | -26.5 | -14.3 |
| C=C(C)C(O)(O)COC + ClCl = C=C(C)C(O)(O)COCCl + Cl | -30.7 | -29.7 |
| NC(C(=O)O)C(=O)O + CN = CNC(=O)C(N)C(=O)O + O | -11.4 | -11.0 |
| NC(C(=O)O)C(=O)O + C = CC(=O)O + NCC(=O)O | 3.6 | -0.7 |
| Cc1nonc1CO + ClCl = OCc1nonc1CCl + Cl | -24.8 | -23.9 |
| Cc1nonc1CO + ClCl = Cc1nonc1C(O)Cl + Cl | -31.0 | -30.0 |
| COC(CCCO)OC + C = CCCCO + COCOC | 7.2 | 4.4 |
| COC(CCCO)OC = C=CCC(OC)OC + O | 8.6 | -3.3 |
| C#CC[N+](=O)[O-] + C = C#CC + C[N+](=O)[O-] | -2.7 | -4.2 |
| C#CC[N+](=O)[O-] + [H][H] = C=CC[N+](=O)[O-] | -44.9 | -36.1 |
| CC1CCC(P(C)C)C1 + ClCl = CC1CCC(P(C)C)C1Cl + Cl | -32.0 | -30.9 |
| CC1CCC(P(C)C)C1 + ClCl = CP(C)C1CCC(C)(Cl)C1 + Cl | -34.5 | -33.4 |
| C=Cc1coc(OC)n1 + C = C=C + COc1nc(C)co1 | 7.2 | 6.0 |
| C=Cc1coc(OC)n1 + Br = COc1nc(CCBr)co1 | -14.6 | -3.9 |
| COCC1OC1SC + OO = COCC1OC1S(C)=O + O | -50.0 | -48.1 |
| COCC1OC1SC + O = COCC(O)C(O)SC | -26.0 | -14.4 |